# Geometry (computed, gas phase, Å, at the energy minimum)

26
C6H13N5O2
N -2.376 0.335 -0.946
C 0.636 -0.029 -0.545
O -0.464 -1.025 -0.591
C 1.775 -0.758 -1.221
H 1.910 -1.744 -0.782
H 1.550 -0.863 -2.277
N -2.426 -1.122 0.674
C 1.737 1.409 1.099
C 1.172 -0.826 1.682
C -1.682 -0.586 -0.304
N 0.800 0.315 0.854
H -1.042 0.683 -2.440
H 2.765 1.149 0.815
H 0.537 -1.679 1.462
H -2.178 -1.848 1.320
H -0.417 1.667 -0.741
N -3.661 -0.557 0.690
H -4.396 0.953 -0.556
O -0.114 0.955 -2.550
H 2.218 -1.125 1.541
H 1.726 1.621 2.167
H 2.690 -0.179 -1.110
H 1.446 2.302 0.560
N 0.333 1.190 -1.232
H 1.037 -0.549 2.726
C -3.573 0.314 -0.292

Structure: CN(C)[C@](C)(NO)Oc1ncn[nH]1